Geometry and vibrations (computed, isolated molecules, Å, at the energy minimum):

CO[C@@H]1NC(=O)[C@@H]1c1cccs1, C8H9NO2S:

Vibrational wavenumbers, cm⁻¹: 36, 56, 74, 119, 147, 174, 244, 259, 304, 396, 449, 480, 494, 519, 572, 636, 674, 709, 760, 782, 796, 854, 869, 919, 924, 960, 1032, 1049, 1066, 1097, 1146, 1150, 1158, 1185, 1187, 1245, 1274, 1313, 1361, 1389, 1396, 1404, 1479, 1484, 1501, 1516, 1580, 1869, 3010, 3025, 3081, 3089, 3156, 3215, 3228, 3256, 3627
Zero-point energy: 101.2 kcal/mol
Entropy at 298.15 K (vibrations below 60 cm^-1 counted as 60): 443.1 J/(mol K)
Rotational constants (GHz): 1.249, 0.671, 0.543

21
CO[C@@H]1NC(=O)[C@@H]1c1cccs1 C8H9NO2S
N -1.12 -2.24 -0.83
S 1.96 0.70 1.43
H -0.81 2.80 2.33
C 1.21 2.09 2.09
H 1.32 -1.84 0.34
H 0.89 1.15 -1.44
C -0.14 2.03 1.96
C -0.14 -1.28 -1.24
H 1.81 2.86 2.54
H 0.58 -1.64 -1.99
H -0.37 1.66 -2.58
O -1.32 -2.70 1.48
C 0.39 -1.27 0.24
C -0.58 0.84 1.32
H -1.90 -2.65 -1.33
C 0.45 0.02 0.97
C 0.20 0.82 -2.21
H -1.62 0.60 1.13
C -0.83 -2.19 0.51
H 0.76 0.37 -3.03
O -0.74 -0.11 -1.69

CO[C@@H]1NC(=O)[C@H]1c1cccs1, C8H9NO2S:

Vibrational wavenumbers, cm⁻¹: 24, 61, 86, 109, 127, 190, 244, 260, 306, 382, 429, 463, 494, 559, 566, 597, 644, 710, 758, 764, 856, 864, 875, 922, 929, 1007, 1031, 1052, 1064, 1098, 1141, 1143, 1177, 1184, 1188, 1248, 1271, 1304, 1338, 1387, 1398, 1404, 1485, 1486, 1503, 1514, 1580, 1862, 3004, 3023, 3064, 3083, 3156, 3216, 3228, 3256, 3630
Zero-point energy: 101.1 kcal/mol
Entropy at 298.15 K (vibrations below 60 cm^-1 counted as 60): 444.3 J/(mol K)
Rotational constants (GHz): 1.206, 0.676, 0.458

21
CO[C@@H]1NC(=O)[C@H]1c1cccs1 C8H9NO2S
H -2.10 2.11 1.23
H -1.20 3.04 2.44
O 1.82 -2.22 1.32
C 0.54 -0.23 -0.90
C -1.12 2.27 1.69
H -0.55 -1.74 2.84
H 1.15 -2.27 -1.22
H -1.52 -0.09 0.90
S -0.02 1.06 -1.89
C 0.77 -1.35 -1.65
H -0.42 2.58 0.91
C -0.58 0.02 1.46
H 1.39 0.75 0.83
H -0.22 0.52 -4.26
C 0.06 0.10 -3.30
C 0.49 -1.16 -3.03
O -0.67 1.10 2.34
C 0.99 -1.35 1.36
H 0.62 -1.92 -3.78
C 0.70 -0.06 0.57
N -0.13 -1.17 2.12